Proton affinities, calculated (isolated molecules, 298.15 K, from a machine-learned potential, ±2 kJ/mol):

**CN(C)CNC(=O)NCC=O**

ion formed,atom,proton affinity (kJ/mol)
C[NH+](C)CNC(=O)NCC=O,N,988

**CN(C)CNC(=O)NCF**

ion formed,atom,proton affinity (kJ/mol)
C[NH+](C)CNC(=O)NCF,N,968

**CN(C)CNC(=O)NCN(C)C**

ion formed,atom,proton affinity (kJ/mol)
CN(C)CNC(=[OH+])NCN(C)C,O,990
CN(C)CNC(=O)NC[NH+](C)C,N,985